**Calculated conformers of CC(=O)C/C(C)=C/S (isolated molecules, atoms numbered as in the SMILES, hydrogens last, from a machine-learned potential, ±0.4 kJ/mol)**

| conformer | shape | ΔE (kJ/mol) |
| --- | --- | --- |
| 1 | C1-C2-C4-C5 -76°; C2-C4-C5-C6 -64°; C5-C7-S8-H18 -158° | 0.0 |
| 2 | C1-C2-C4-C5 -175°; C2-C4-C5-C6 67°; C5-C7-S8-H18 157° | 1.7 |
| 3 | C1-C2-C4-C5 -83°; C2-C4-C5-C6 -66°; C5-C7-S8-H18 3° | 2.1 |
| 4 | C1-C2-C4-C5 -86°; C2-C4-C5-C6 -68°; C5-C7-S8-H18 -10° | 2.2 |
| 5 | C1-C2-C4-C5 176°; C2-C4-C5-C6 -64°; C5-C7-S8-H18 19° | 3.7 |

18
CC(=O)C/C(C)=C/S conformer 1, 0.0 kJ/mol
C -1.995 -1.250 -0.155
C -1.558 0.012 -0.849
O -2.320 0.928 -1.067
C -0.089 0.099 -1.233
C 0.749 0.400 -0.017
C 0.511 1.723 0.644
C 1.616 -0.513 0.438
S 2.550 -0.316 1.917
H -1.336 -1.461 0.687
H -3.022 -1.153 0.183
H -1.914 -2.090 -0.846
H 0.009 0.901 -1.966
H 0.230 -0.844 -1.680
H -0.454 1.738 1.154
H 0.484 2.517 -0.102
H 1.286 1.951 1.372
H 1.740 -1.457 -0.074
H 3.512 -1.185 1.593

18
CC(=O)C/C(C)=C/S conformer 2, 1.7 kJ/mol
C 1.173 -0.491 2.642
C 0.536 -0.714 1.294
O 0.204 -1.814 0.916
C 0.348 0.531 0.439
C -0.393 0.292 -0.842
C -1.838 -0.080 -0.725
C 0.257 0.396 -2.006
S -0.472 0.028 -3.564
H 2.121 0.035 2.530
H 0.526 0.138 3.254
H 1.332 -1.443 3.137
H 1.343 0.942 0.247
H -0.174 1.273 1.053
H -2.341 0.575 -0.012
H -1.935 -1.102 -0.360
H -2.350 -0.001 -1.683
H 1.307 0.653 -2.028
H 0.357 0.782 -4.291

18
CC(=O)C/C(C)=C/S conformer 3, 2.1 kJ/mol
C -2.229 0.179 -0.924
C -1.092 1.136 -0.684
O -1.259 2.236 -0.203
C 0.300 0.634 -1.033
C 0.835 -0.194 0.109
C 1.101 0.521 1.404
C 1.025 -1.510 -0.054
S 1.602 -2.664 1.130
H -2.337 0.011 -1.997
H -3.151 0.587 -0.523
H -2.008 -0.785 -0.467
H 0.934 1.504 -1.200
H 0.261 0.033 -1.942
H 2.147 0.418 1.698
H 0.872 1.580 1.314
H 0.488 0.121 2.214
H 0.825 -1.980 -1.008
H 1.688 -1.827 2.167

18
CC(=O)C/C(C)=C/S conformer 4, 2.2 kJ/mol
C 1.854 1.336 0.934
C 1.371 0.940 -0.436
O 2.125 0.555 -1.303
C -0.130 1.003 -0.669
C -0.763 -0.288 -0.211
C -0.444 -1.518 -1.010
C -1.564 -0.289 0.862
S -2.421 -1.649 1.564
H 1.301 0.786 1.696
H 1.656 2.397 1.093
H 2.917 1.144 1.026
H -0.294 1.143 -1.738
H -0.558 1.844 -0.124
H -0.227 -2.370 -0.365
H -1.283 -1.793 -1.655
H 0.423 -1.348 -1.645
H -1.758 0.628 1.403
H -2.203 -2.523 0.578